# Molecules in contact (computed, gas phase, best geometry found, against the relaxed molecules far apart, machine-learned potential, ±0.1 kcal/mol)

| pair | interaction energy (kcal/mol) | closest contact |
| --- | --- | --- |
| C#CCC=O with c1ccccc1 (benzene) | -4.7 | H···C 2.70 Å |